Calculated bond dissociation enthalpy by substituent (isolated molecules, 298.15 K, machine-learned potential, ±2 kJ/mol)

substituent: molecule | product | bond dissociation enthalpy (kJ/mol)
- methylsulfonyl: CC(CS(C)(=O)=O)C(F)(F)F | C[CH]C(F)(F)F + [CH2]S(C)(=O)=O | 383.8
- carbamoyl: CC(CC(N)=O)C(F)(F)F | C[CH]C(F)(F)F + [CH2]C(N)=O | 366.7
- hydroxy: CC(CO)C(F)(F)F | C[CH]C(F)(F)F + [CH2]O | 363.6
- ethyl: CCCC(C)C(F)(F)F | [CH2]CC + C[CH]C(F)(F)F | 375.7
- aminomethyl: CC(CCN)C(F)(F)F | C[CH]C(F)(F)F + [CH2]CN | 379.8
- dimethylamino: CC(CN(C)C)C(F)(F)F | C[CH]C(F)(F)F + [CH2]N(C)C | 341.0
- cyclopropyl: CC(CC1CC1)C(F)(F)F | C[CH]C(F)(F)F + [CH2]C1CC1 | 366.0
- H: CC(C)C(F)(F)F | [CH3] + C[CH]C(F)(F)F | 381.5
- methoxycarbonyl: COC(=O)CC(C)C(F)(F)F | [CH2]C(=O)OC + C[CH]C(F)(F)F | 363.7
- trifluoromethyl: CC(CC(F)(F)F)C(F)(F)F | C[CH]C(F)(F)F + [CH2]C(F)(F)F | 383.0
- cyano: CC(CC#N)C(F)(F)F | C[CH]C(F)(F)F + [CH2]C#N | 345.9
- hydroxymethyl: CC(CCO)C(F)(F)F | C[CH]C(F)(F)F + [CH2]CO | 378.6
- methyl: CCC(C)C(F)(F)F | [CH2]C + C[CH]C(F)(F)F | 374.2
- formyl: CC(CC=O)C(F)(F)F | C[CH]C(F)(F)F + [CH2]C=O | 349.5
- tert-butyl: CC(CC(C)(C)C)C(F)(F)F | C[CH]C(F)(F)F + [CH2]C(C)(C)C | 370.8
- methoxy: COCC(C)C(F)(F)F | [CH2]OC + C[CH]C(F)(F)F | 363.3
- acetoxy: CC(=O)OCC(C)C(F)(F)F | [CH2]OC(C)=O + C[CH]C(F)(F)F | 371.9
- vinyl: C=CCC(C)C(F)(F)F | [CH2]C=C + C[CH]C(F)(F)F | 317.1
- amino: CC(CN)C(F)(F)F | C[CH]C(F)(F)F + [CH2]N | 345.9
- methylthio: CSCC(C)C(F)(F)F | [CH2]SC + C[CH]C(F)(F)F | 343.6
- acetamido: CC(=O)NCC(C)C(F)(F)F | [CH2]NC(C)=O + C[CH]C(F)(F)F | 353.0
- carboxy: CC(CC(=O)O)C(F)(F)F | C[CH]C(F)(F)F + [CH2]C(=O)O | 362.8
- fluoro: CC(CF)C(F)(F)F | C[CH]C(F)(F)F + [CH2]F | 380.9
- bromo: CC(CBr)C(F)(F)F | C[CH]C(F)(F)F + [CH2]Br | 372.6
- acetyl: CC(=O)CC(C)C(F)(F)F | [CH2]C(C)=O + C[CH]C(F)(F)F | 356.6
- chloro: CC(CCl)C(F)(F)F | C[CH]C(F)(F)F + [CH2]Cl | 367.8
- benzyl: CC(CCc1ccccc1)C(F)(F)F | C[CH]C(F)(F)F + [CH2]Cc1ccccc1 | 380.0
- phenyl: CC(Cc1ccccc1)C(F)(F)F | C[CH]C(F)(F)F + [CH2]c1ccccc1 | 328.8
- isopropyl: CC(C)CC(C)C(F)(F)F | [CH2]C(C)C + C[CH]C(F)(F)F | 376.2
- mercapto: CC(CS)C(F)(F)F | C[CH]C(F)(F)F + [CH2]S | 348.8
- ethynyl: C#CCC(C)C(F)(F)F | C#C[CH2] + C[CH]C(F)(F)F | 331.1
- nitro: CC(C[N+](=O)[O-])C(F)(F)F | C[CH]C(F)(F)F + [CH2][N+](=O)[O-] | 373.0

- 4-pyridyl: NCCc1ccncc1 | [CH2]N + [CH2]c1ccncc1 | 300.9
- silyl: NCC[SiH3] | [CH2]N + [CH2][SiH3] | 333.2
- nitro: NCC[N+](=O)[O-] | [CH2]N + [CH2][N+](=O)[O-] | 350.9
- methylsulfinyl: CS(=O)CCN | [CH2]S(C)=O + [CH2]N | 348.8
- 4-chlorophenyl: NCCc1ccc(Cl)cc1 | [CH2]N + [CH2]c1ccc(Cl)cc1 | 296.1
- benzyl: NCCCc1ccccc1 | [CH2]N + [CH2]Cc1ccccc1 | 347.4
- allyl: C=CCCCN | [CH2]CC=C + [CH2]N | 343.9
- 4-aminophenyl: NCCc1ccc(N)cc1 | [CH2]N + [CH2]c1ccc(N)cc1 | 292.5
- 2-hydroxyethyl: NCCCCO | [CH2]N + [CH2]CCO | 356.2
- 4-methoxyphenyl: COc1ccc(CCN)cc1 | [CH2]c1ccc(OC)cc1 + [CH2]N | 295.2
- aminomethyl: NCCCN | [CH2]N + [CH2]CN | 345.8
- propargyl: C#CCCCN | C#CC[CH2] + [CH2]N | 348.9
- oxiranyl: NCCC1CO1 | [CH2]N + [CH2]C1CO1 | 335.9
- carbamoyl: NCCC(N)=O | [CH2]N + [CH2]C(N)=O | 340.7
- chloro: NCCCl | [CH2]N + [CH2]Cl | 344.2
- 4-nitrophenyl: NCCc1ccc([N+](=O)[O-])cc1 | [CH2]N + [CH2]c1ccc([N+](=O)[O-])cc1 | 295.2
- cyclobutyl: NCCC1CCC1 | [CH2]N + [CH2]C1CCC1 | 338.7
- propynyl: CC#CCCN | [CH2]C#CC + [CH2]N | 300.0
- methylthio: CSCCN | [CH2]SC + [CH2]N | 315.3
- phenoxy: NCCOc1ccccc1 | [CH2]N + [CH2]Oc1ccccc1 | 341.6
- H: CCN (ethylamine) | [CH3] + [CH2]N | 345.1
- 4-cyanophenyl: N#Cc1ccc(CCN)cc1 | [CH2]c1ccc(C#N)cc1 + [CH2]N | 294.9
- tert-butyl: CC(C)(C)CCN | [CH2]C(C)(C)C + [CH2]N | 340.1
- 4-methylphenyl: Cc1ccc(CCN)cc1 | [CH2]c1ccc(C)cc1 + [CH2]N | 296.0
- mercapto: NCCS | [CH2]N + [CH2]S | 322.5

- hydroxy: CC(O)C[N+](=O)[O-] | [CH3] + O=[N+]([O-])C[CH]O | 362.5
- ethynyl: C#CC(C)C[N+](=O)[O-] | C#C[CH]C[N+](=O)[O-] + [CH3] | 334.4
- acetyl: CC(=O)C(C)C[N+](=O)[O-] | CC(=O)[CH]C[N+](=O)[O-] + [CH3] | 353.1
- carboxy: CC(C[N+](=O)[O-])C(=O)O | [CH3] + O=C(O)[CH]C[N+](=O)[O-] | 358.7
- tert-butyl: CC(C[N+](=O)[O-])C(C)(C)C | [CH3] + CC(C)(C)[CH]C[N+](=O)[O-] | 364.3
- methyl: CC(C)C[N+](=O)[O-] | [CH3] + C[CH]C[N+](=O)[O-] | 372.1
- methylsulfonyl: CC(C[N+](=O)[O-])S(C)(=O)=O | [CH3] + CS(=O)(=O)[CH]C[N+](=O)[O-] | 380.5
- dimethoxyphosphoryl: COP(=O)(OC)C(C)C[N+](=O)[O-] | COP(=O)([CH]C[N+](=O)[O-])OC + [CH3] | 375.5
- trifluoromethyl: CC(C[N+](=O)[O-])C(F)(F)F | [CH3] + O=[N+]([O-])C[CH]C(F)(F)F | 392.4
- fluoro: CC(F)C[N+](=O)[O-] | [CH3] + O=[N+]([O-])C[CH]F | 387.2
- hydroxymethyl: CC(CO)C[N+](=O)[O-] | [CH3] + O=[N+]([O-])C[CH]CO | 377.2
- dimethylamino: CC(C[N+](=O)[O-])N(C)C | [CH3] + CN(C)[CH]C[N+](=O)[O-] | 328.7
- isopropyl: CC(C)C(C)C[N+](=O)[O-] | CC(C)[CH]C[N+](=O)[O-] + [CH3] | 368.9
- formyl: CC(C=O)C[N+](=O)[O-] | [CH3] + O=C[CH]C[N+](=O)[O-] | 347.1
- chloro: CC(Cl)C[N+](=O)[O-] | [CH3] + O=[N+]([O-])C[CH]Cl | 373.1
- aminomethyl: CC(CN)C[N+](=O)[O-] | [CH3] + NC[CH]C[N+](=O)[O-] | 372.6
- cyclopropyl: CC(C[N+](=O)[O-])C1CC1 | [CH3] + O=[N+]([O-])C[CH]C1CC1 | 365.0
- acetoxy: CC(=O)OC(C)C[N+](=O)[O-] | CC(=O)O[CH]C[N+](=O)[O-] + [CH3] | 374.9
- carbamoyl: CC(C[N+](=O)[O-])C(N)=O | [CH3] + NC(=O)[CH]C[N+](=O)[O-] | 361.1
- phenyl: CC(C[N+](=O)[O-])c1ccccc1 | [CH3] + O=[N+]([O-])C[CH]c1ccccc1 | 327.9
- ethyl: CCC(C)C[N+](=O)[O-] | CC[CH]C[N+](=O)[O-] + [CH3] | 370.6
- vinyl: C=CC(C)C[N+](=O)[O-] | C=C[CH]C[N+](=O)[O-] + [CH3] | 319.8
- sulfooxy: CC(C[N+](=O)[O-])OS(=O)(=O)O | [CH3] + O=[N+]([O-])C[CH]OS(=O)(=O)O | 383.0
- methoxycarbonyl: COC(=O)C(C)C[N+](=O)[O-] | COC(=O)[CH]C[N+](=O)[O-] + [CH3] | 358.6
- methoxy: COC(C)C[N+](=O)[O-] | CO[CH]C[N+](=O)[O-] + [CH3] | 356.7
- acetamido: CC(=O)NC(C)C[N+](=O)[O-] | CC(=O)N[CH]C[N+](=O)[O-] + [CH3] | 348.8
- H: CCC[N+](=O)[O-] | [CH3] + [CH2]C[N+](=O)[O-] | 382.5
- dimethoxyphosphoryloxy: COP(=O)(OC)OC(C)C[N+](=O)[O-] | COP(=O)(OC)O[CH]C[N+](=O)[O-] + [CH3] | 380.5
- benzyl: CC(Cc1ccccc1)C[N+](=O)[O-] | [CH3] + O=[N+]([O-])C[CH]Cc1ccccc1 | 373.0
- methylthio: CSC(C)C[N+](=O)[O-] | CS[CH]C[N+](=O)[O-] + [CH3] | 343.1
- nitro: CC(C[N+](=O)[O-])[N+](=O)[O-] | [CH3] + O=[N+]([O-])[CH]C[N+](=O)[O-] | 376.4
- cyano: CC(C#N)C[N+](=O)[O-] | [CH3] + N#C[CH]C[N+](=O)[O-] | 352.6
- bromo: CC(Br)C[N+](=O)[O-] | [CH3] + O=[N+]([O-])C[CH]Br | 377.6
- mercapto: CC(S)C[N+](=O)[O-] | [CH3] + O=[N+]([O-])C[CH]S | 349.2
- amino: CC(N)C[N+](=O)[O-] | [CH3] + N[CH]C[N+](=O)[O-] | 335.2